**Calculated conformers of O=C1O[C@@H](C(=O)O)C[C@@H]1CO (gas phase, atoms numbered as in the SMILES, hydrogens last, ±0.4 kJ/mol)**

conformer: shape | relative energy (kJ/mol)
- 1: O3-C4-C5-O6 30°; C4-C5-O7-H13 -176°; C8-C9-C10-O11 -60°; C9-C10-O11-H19 -76° | 0.0
- 2: O3-C4-C5-O6 -153°; C4-C5-O7-H13 178°; C8-C9-C10-O11 -61°; C9-C10-O11-H19 -77° | 2.4
- 3: O3-C4-C5-O6 168°; C4-C5-O7-H13 2°; C8-C9-C10-O11 -61°; C9-C10-O11-H19 -79° | 4.7
- 4: O3-C4-C5-O6 141°; C4-C5-O7-H13 -179°; C8-C9-C10-O11 179°; C9-C10-O11-H19 55°; hydrogen bond O11-H···O1 2.12 Å | 5.8